**Bond lengths and angles (computed, isolated molecules, atoms numbered as in the SMILES, hydrogens last)**

Cc1c[nH]nc1C[C@H]1CCc2ncccc2C[C@H]1NCNO:

| bond | length (Å) |
| --- | --- |
| C1-C2 | 1.493 |
| C2:C3 | 1.377 |
| C3:N4 | 1.352 |
| N4:N5 | 1.344 |
| N5:C6 | 1.332 |
| C6-C7 | 1.492 |
| C7-C8 | 1.538 |
| C8-C9 | 1.530 |
| C9-C10 | 1.547 |
| C10-C11 | 1.501 |
| C11:N12 | 1.334 |
| N12:C13 | 1.339 |
| C13:C14 | 1.386 |
| C14:C15 | 1.391 |
| C15:C16 | 1.386 |
| C16-C17 | 1.500 |
| C17-C18 | 1.540 |
| C18-N19 | 1.463 |
| N19-C20 | 1.463 |
| C20-N21 | 1.451 |
| N21-O22 | 1.425 |
| C6:C2 | 1.416 |
| C18-C8 | 1.536 |
| C16:C11 | 1.406 |

| angle | value (degrees) |
| --- | --- |
| C1-C2-C3 | 128.2 |
| C1-C2-C6 | 127.6 |
| C3-C2-C6 | 104.2 |
| C2-C3-N4 | 106.9 |
| C3-N4-N5 | 112.7 |
| N4-N5-C6 | 104.7 |
| N5-C6-C7 | 120.3 |
| N5-C6-C2 | 111.6 |
| C7-C6-C2 | 128.2 |
| C6-C7-C8 | 113.8 |
| C7-C8-C9 | 108.8 |
| C7-C8-C18 | 112.0 |
| C9-C8-C18 | 115.5 |
| C8-C9-C10 | 116.2 |

CS(=O)(=O)c1nc(CN)c[nH]1:

| bond | length (Å) |
| --- | --- |
| C1-S2 | 1.759 |
| S2=O3 | 1.427 |
| S2=O4 | 1.437 |
| S2-C5 | 1.754 |
| C5:N6 | 1.312 |
| N6:C7 | 1.373 |
| C7-C8 | 1.492 |
| C8-N9 | 1.461 |
| C7:C10 | 1.375 |
| C10:N11 | 1.369 |
| N11:C5 | 1.353 |

| angle | value (degrees) |
| --- | --- |
| C1-S2-O3 | 108.1 |
| C1-S2-O4 | 109.6 |
| C1-S2-C5 | 102.9 |
| O3-S2-O4 | 120.4 |
| O3-S2-C5 | 109.9 |
| O4-S2-C5 | 104.6 |
| S2-C5-N6 | 127.0 |
| S2-C5-N11 | 120.3 |
| N6-C5-N11 | 112.7 |
| C5-N6-C7 | 104.7 |
| N6-C7-C8 | 121.8 |
| N6-C7-C10 | 110.3 |
| C8-C7-C10 | 128.0 |
| C7-C8-N9 | 109.8 |

COC(C#N)(C[S@](C)=O)OC:

| bond | length (Å) |
| --- | --- |
| C1-O2 | 1.427 |
| O2-C3 | 1.382 |
| C3-C4 | 1.505 |
| C4#N5 | 1.156 |
| C3-C6 | 1.526 |
| C6-S7 | 1.820 |
| S7-C8 | 1.798 |
| S7=O9 | 1.483 |
| C3-O10 | 1.392 |
| O10-C11 | 1.428 |

| angle | value (degrees) |
| --- | --- |
| C1-O2-C3 | 114.7 |
| O2-C3-C4 | 109.9 |
| O2-C3-C6 | 106.1 |
| O2-C3-O10 | 108.4 |
| C4-C3-C6 | 108.4 |
| C4-C3-O10 | 109.9 |
| C6-C3-O10 | 114.0 |
| C3-C4-N5 | 179.0 |
| C3-C6-S7 | 110.7 |
| C6-S7-C8 | 94.6 |
| C6-S7-O9 | 106.2 |
| C8-S7-O9 | 105.9 |
| C3-O10-C11 | 116.1 |

COc1cnn(CCCc2ncnc3c2CCC3)c1:

| bond | length (Å) |
| --- | --- |
| C1-O2 | 1.417 |
| O2-C3 | 1.353 |
| C3:C4 | 1.405 |
| C4:N5 | 1.333 |
| N5:N6 | 1.337 |
| N6-C7 | 1.452 |
| C7-C8 | 1.526 |
| C8-C9 | 1.534 |
| C9-C10 | 1.500 |
| C10:N11 | 1.345 |
| N11:C12 | 1.332 |
| C12:N13 | 1.336 |
| N13:C14 | 1.331 |
| C14:C15 | 1.391 |
| C15-C16 | 1.503 |
| C16-C17 | 1.545 |
| C17-C18 | 1.540 |
| N6:C19 | 1.360 |
| C19:C3 | 1.382 |
| C15:C10 | 1.388 |
| C18-C14 | 1.500 |

| angle | value (degrees) |
| --- | --- |
| C1-O2-C3 | 113.9 |
| O2-C3-C4 | 124.3 |
| O2-C3-C19 | 130.5 |
| C4-C3-C19 | 105.3 |
| C3-C4-N5 | 110.9 |
| C4-N5-N6 | 105.3 |
| N5-N6-C7 | 119.4 |
| N5-N6-C19 | 112.7 |
| C7-N6-C19 | 127.9 |
| N6-C7-C8 | 112.1 |
| C7-C8-C9 | 114.4 |
| C8-C9-C10 | 114.0 |
| C9-C10-N11 | 116.9 |
| C9-C10-C15 | 123.3 |

C=C[C@H](NC(F)(F)F)c1nnc2[nH]nnc2c1C:

| bond | length (Å) |
| --- | --- |
| C1=C2 | 1.330 |
| C2-C3 | 1.503 |
| C3-N4 | 1.464 |
| N4-C5 | 1.394 |
| C5-F6 | 1.329 |
| C5-F7 | 1.357 |
| C5-F8 | 1.336 |
| C3-C9 | 1.521 |
| C9:N10 | 1.348 |
| N10:N11 | 1.322 |
| N11:C12 | 1.327 |
| C12:N13 | 1.358 |
| N13:N14 | 1.350 |
| N14:N15 | 1.292 |
| N15:C16 | 1.379 |
| C16:C17 | 1.387 |
| C17-C18 | 1.494 |
| C17:C9 | 1.399 |
| C16:C12 | 1.395 |

| angle | value (degrees) |
| --- | --- |
| C1-C2-C3 | 123.6 |
| C2-C3-N4 | 109.8 |
| C2-C3-C9 | 109.1 |
| N4-C3-C9 | 112.0 |
| C3-N4-C5 | 114.6 |
| N4-C5-F6 | 110.0 |
| N4-C5-F7 | 114.7 |
| N4-C5-F8 | 111.1 |
| F6-C5-F7 | 106.7 |
| F6-C5-F8 | 108.8 |
| F7-C5-F8 | 105.3 |
| C3-C9-N10 | 113.1 |
| C3-C9-C17 | 121.7 |
| N10-C9-C17 | 125.1 |

N/C=C/C=C\C(N)=O:

| bond | length (Å) |
| --- | --- |
| N1-C2 | 1.376 |
| C2=C3 | 1.348 |
| C3-C4 | 1.437 |
| C4=C5 | 1.350 |
| C5-C6 | 1.475 |
| C6-N7 | 1.370 |
| C6=O8 | 1.221 |

| angle | value (degrees) |
| --- | --- |
| N1-C2-C3 | 125.3 |
| C2-C3-C4 | 120.1 |
| C3-C4-C5 | 128.0 |
| C4-C5-C6 | 124.9 |
| C5-C6-N7 | 114.0 |
| C5-C6-O8 | 125.1 |
| N7-C6-O8 | 120.9 |